Calculated reaction energies (isolated molecules, 298.15 K, ±0.7 kcal/mol)

| reaction | type | heat of reaction (kcal/mol) | Gibbs energy of reaction (kcal/mol) | log10 K |
| --- | --- | --- | --- | --- |
| NCC(N)C(=O)NCC=O + ClCl (chlorine) = NCC(N)C(=O)NC(Cl)C=O + Cl (hydrogen chloride) | chlorination of a saturated carbon | -27.4 | -26.7 | 19.6 |
| NCC(N)C(=O)NCC=O + OO (hydrogen peroxide) = NCC(N)C(=O)NCC(=O)O + O (water) | oxidation of the C(=O)-H group with hydrogen peroxide | -88.5 | -86.1 | 63.1 |
| NCC(N)C(=O)NCCl + O (water) = NCC(N)C(=O)O + NCCl | hydrolysis of the C(=O)-N bond | 3.9 | 2.8 | -2.1 |
| NCC(N)C(=O)NCCl + C (methane) = CC(N)CN + O=CNCCl | exchange of groups with methane | 13.3 | 10.8 | -7.9 |
| NCC(N)C(=O)NCc1ccccc1 + ClCl (chlorine) = NCC(N)C(=O)NCc1cccc(Cl)c1 + Cl (hydrogen chloride) | chlorination of the aromatic ring | -29.4 | -28.5 | 20.9 |
| NCC(N)C(=O)NCc1ccccc1 + ClCl (chlorine) = NC(Cl)C(N)C(=O)NCc1ccccc1 + Cl (hydrogen chloride) | chlorination of a saturated carbon | -33.1 | -32.1 | 23.5 |
| NCCNC(=O)C(N)C(=O)O + C (methane) = CC(N)C(=O)O (alanine) + NCCNC=O | exchange of groups with methane | 12.5 | 9.0 | -6.6 |
| NCCNC(=O)C(N)C(=O)O + CN (methylamine) = CNC(=O)C(N)C(=O)NCCN + O (water) | condensation of the acid with methylamine | -8.4 | -8.0 | 5.8 |
| NCCNC(=O)C(N)C(N)=O + ClCl (chlorine) = NCC(Cl)NC(=O)C(N)C(N)=O + Cl (hydrogen chloride) | chlorination of a saturated carbon | -32.4 | -31.3 | 22.9 |
| NCCNC(=O)C(N)C(N)=O + C (methane) = CC(N)C(N)=O + NCCNC=O | exchange of groups with methane | 12.5 | 9.5 | -7.0 |
| NCCNC(=O)C(N)C1CC1 + ClCl (chlorine) = NCCNC(=O)C(N)C1CC1Cl + Cl (hydrogen chloride) | chlorination of a saturated carbon | -27.8 | -27.0 | 19.8 |
| NCCNC(=O)C(N)C1CC1 + C (methane) = CCNC(=O)C(N)C1CC1 + CN (methylamine) | exchange of groups with methane | 5.0 | 2.8 | -2.1 |
| NCCNC(=O)C(N)CN + ClCl (chlorine) = NCC(N)C(=O)NCC(N)Cl + Cl (hydrogen chloride) | chlorination of a saturated carbon | -33.1 | -32.6 | 23.9 |
| NCCNC(=O)C(N)CN + O (water) = NCC(N)C(=O)O + NCCN | hydrolysis of the C(=O)-N bond | 8.7 | 7.3 | -5.4 |
| NCCNC(=O)C(N)CO = C=C(N)C(=O)NCCN + O (water) | loss of water | 5.6 | -7.4 | 5.4 |
| NCCNC(=O)C(N)CO + ClCl (chlorine) = NCCNC(=O)C(N)(Cl)CO + Cl (hydrogen chloride) | chlorination of a saturated carbon | -33.3 | -33.7 | 24.7 |
| NCCNC(=O)C(N)N + C (methane) = CC(=O)NCCN + NCN | exchange of groups with methane | 6.2 | 3.8 | -2.8 |
| NCCNC(=O)C(N)N + O (water) = NC(N)C(=O)O + NCCN | hydrolysis of the C(=O)-N bond | 8.2 | 7.5 | -5.5 |
| NCCNC(=O)C(N)[N+](=O)[O-] + C (methane) = CCN (ethylamine) + CNC(=O)C(N)[N+](=O)[O-] | exchange of groups with methane | 6.5 | 3.9 | -2.8 |
| NCCNC(=O)C(N)[N+](=O)[O-] + 3 [H][H] (hydrogen) = NCCNC(=O)C(N)N + 2 O (water) | reduction of the nitro group with hydrogen | -106.2 | -103.1 | 75.5 |
| NCCNC(=O)C(N)c1ccc(Cl)cc1 + O (water) = NC(C(=O)O)c1ccc(Cl)cc1 + NCCN | hydrolysis of the C(=O)-N bond | 10.3 | 8.1 | -5.9 |
| NCCNC(=O)C(N)c1ccc(Cl)cc1 + C (methane) = CC(=O)NCCN + NCc1ccc(Cl)cc1 | exchange of groups with methane | 6.5 | 2.3 | -1.7 |
| NCCNC(=O)C(N)c1ccccc1 + C (methane) = CC(=O)NCCN + NCc1ccccc1 (aminomethylbenzene) | exchange of groups with methane | 6.3 | 2.2 | -1.6 |
| NCCNC(=O)C(N)c1ccccc1 + O[N+](=O)[O-] (nitric acid) = NCCNC(=O)C(N)c1ccccc1[N+](=O)[O-] + O (water) | nitration of the aromatic ring with nitric acid | -28.8 | -26.9 | 19.7 |